# Conformers of O=C(O)[C@@H]1C[C@@H](F)OC1=O, computed (isolated molecules, atoms numbered as in the SMILES, hydrogens last, from a machine-learned potential, ±0.1 kcal/mol)

conformer: shape, relative energy (kcal/mol)
- 1: O1-C2-O3-H11 170°; O1-C2-C4-C5 -26°; hydrogen bond O3-H···O10 1.88 Å, 0.00
- 2: O1-C2-O3-H11 3°; O1-C2-C4-C5 27°, 0.28
- 3: O1-C2-O3-H11 -3°; O1-C2-C4-C5 -128°, 1.32
- 4: O1-C2-O3-H11 2°; O1-C2-C4-C5 25°, 2.31
- 5: O1-C2-O3-H11 -2°; O1-C2-C4-C5 -126°, 3.45